## Effects of one substituent (computed, isolated molecules, 298.15 K, ±0.5 kcal/mol)

### Bond dissociation enthalpy

substituent: molecule | product | bond dissociation enthalpy (kcal/mol)
fluoro: COCNC(=O)NCF | COCN[C]=O + [NH]CF | 94.9
methoxy: COCNC(=O)NCOC | COC[NH] + COCN[C]=O | 95.5
methylsulfonyl: COCNC(=O)NCS(C)(=O)=O | COCN[C]=O + CS(=O)(=O)C[NH] | 97.6
ethynyl: C#CCNC(=O)NCOC | C#CC[NH] + COCN[C]=O | 94.8
trifluoromethyl: COCNC(=O)NCC(F)(F)F | COCN[C]=O + [NH]CC(F)(F)F | 96.2

methoxycarbonyl: COC(=O)CNS(=O)(=O)CCN | COC(=O)C[N]S(=O)(=O)CCN + [H] | 107.6
aminomethyl: NCCNS(=O)(=O)CCN | NCC[N]S(=O)(=O)CCN + [H] | 101.8
carbamoyl: NCCS(=O)(=O)NCC(N)=O | NCCS(=O)(=O)[N]CC(N)=O + [H] | 102.0
acetyl: CC(=O)CNS(=O)(=O)CCN | CC(=O)C[N]S(=O)(=O)CCN + [H] | 105.9
acetoxy: CC(=O)OCNS(=O)(=O)CCN | CC(=O)OC[N]S(=O)(=O)CCN + [H] | 105.1

### Proton affinity

substituent: molecule | product | proton affinity (kcal/mol)
2-oxopropyl: CC(=O)CC(=O)CC(=O)c1ccc(Cl)cc1 | CC(=O)CC(=O)CC(=[OH+])c1ccc(Cl)cc1 | 214.9
H: O=CCC(=O)c1ccc(Cl)cc1 | O=CCC(=[OH+])c1ccc(Cl)cc1 | 208.5
propargyl: C#CCC(=O)CC(=O)c1ccc(Cl)cc1 | C#CCC(=O)CC(=[OH+])c1ccc(Cl)cc1 | 211.9
2-furyl: O=C(CC(=O)c1ccco1)c1ccc(Cl)cc1 | O=C(CC(=[OH+])c1ccc(Cl)cc1)c1ccco1 | 217.9
methylthio: CSC(=O)CC(=O)c1ccc(Cl)cc1 | CSC(=O)CC(=[OH+])c1ccc(Cl)cc1 | 213.8